Electron affinities of radicals, calculated (isolated molecules, 298.15 K, from a machine-learned potential, ±2 kJ/mol)

| radical | anion | electron affinity (kJ/mol) |
| --- | --- | --- |
| [CH2]C(=O)Nc1ccccc1SC | [CH2-]C(=O)Nc1ccccc1SC | 194.8 |
| CSc1ccccc1[S] | CSc1ccccc1[S-] | 250.7 |
| CSc1ccccc1[N]C(C)=O | CSc1ccccc1[N-]C(C)=O | 260.4 |